Isomers (computed, isolated molecules, 298.15 K):

C16H18F3NO3 (±1.4 kJ/mol)

{"isomer": "COC(=O)[C@]12CCC[C@H]1OC[C@@H]2Cc1ccc(C(F)(F)F)nc1", "relative_enthalpy_kj_per_mol": 0.0}
{"isomer": "COC(=O)[C@]12CCC[C@H]1OC[C@H]2Cc1ccc(C(F)(F)F)nc1", "relative_enthalpy_kj_per_mol": 0.4}
{"isomer": "COC(=O)[C@]12CCC[C@@H]1OC[C@@H]2Cc1ccc(C(F)(F)F)nc1", "relative_enthalpy_kj_per_mol": 59.4}
{"isomer": "COC(=O)[C@]12CCC[C@@H]1OC[C@H]2Cc1ccc(C(F)(F)F)nc1", "relative_enthalpy_kj_per_mol": 66.5}

C13H12FNO (±3 kJ/mol)

{"isomer": "OCCc1ncccc1-c1ccc(F)cc1", "relative_enthalpy_kj_per_mol": 0.0}
{"isomer": "N#Cc1ccc([C@H]2CC[C@@H](CF)C2=O)cc1", "relative_enthalpy_kj_per_mol": 11.3}
{"isomer": "NC(=O)/C=C/C=C/C=C/c1ccc(F)cc1", "relative_enthalpy_kj_per_mol": 50.8}
{"isomer": "F[C@H](COc1ccccc1)c1ccncc1", "relative_enthalpy_kj_per_mol": 54.4}
{"isomer": "Fc1ccc(COCc2ccncc2)cc1", "relative_enthalpy_kj_per_mol": 63.2}
{"isomer": "C=CO[C@H](/C=C/CC#N)c1ccc(F)cc1", "relative_enthalpy_kj_per_mol": 169.0}

C11H24N3P (±3 kJ/mol)

{"isomer": "CP(C)CN[C@H]1CC[C@@H]2NCCC[C@H]2N1", "relative_enthalpy_kj_per_mol": 0.0}
{"isomer": "CP(C)[C@H]1[C@@H]2CCNC[C@H]2CC[C@H]1NN", "relative_enthalpy_kj_per_mol": 71.9}
{"isomer": "C=C[C@H]1CCN([C@@H](NC)P(C)C)CCN1", "relative_enthalpy_kj_per_mol": 154.7}

C9H14S (±0.8 kJ/mol)

{"isomer": "C=C(C)/C=C(\\SC)C1CC1", "relative_enthalpy_kj_per_mol": 0.0}
{"isomer": "C=C(C)/C=C(/SC)C1CC1", "relative_enthalpy_kj_per_mol": 0.3}